Geometry (calculated, isolated molecules, Å, at the energy minimum):

16
C6H7NO2
O 2.977 -0.635 -1.566
H -1.738 0.693 -1.308
O 1.247 0.632 1.209
C 0.306 0.181 0.365
H -1.652 -1.556 -0.256
C -1.092 0.316 0.767
H -2.929 1.262 -0.040
C 2.448 0.378 0.573
C 2.140 -0.206 -0.604
H -2.842 -1.022 1.028
N 0.775 -0.330 -0.734
C -2.067 -0.751 0.329
H 3.350 0.665 1.073
H 2.428 -0.992 -2.269
H -1.233 0.765 1.737
C -2.119 0.600 -0.303

Structure: Oc1coc(C2CC2)n1

10
C3H3NO3
N 0.097 -0.755 0.479
O 2.172 -0.925 -0.617
H -0.918 2.057 -0.940
C -0.500 1.156 -0.542
C -0.878 0.222 0.352
C 1.007 -0.352 -0.346
O 0.758 0.768 -1.005
H 2.228 -1.716 -0.072
H -1.950 -0.615 1.627
O -2.015 0.160 1.064

Structure: Oc1coc(O)n1